# Geometry (computed, isolated molecules, Å, at the energy minimum)

25
C8H14ClNS
H -0.3426 3.0936 1.1474
H 1.9809 1.0131 0.5893
H 0.8888 1.7718 -0.5550
H 0.9961 -1.5982 1.0552
C -0.1463 2.2902 1.8593
H -0.6747 0.1334 -2.0616
H -0.9295 2.3150 2.6172
C -0.1086 0.9461 1.1491
H 2.4544 -1.7424 0.0705
H -1.6916 1.4647 -0.2045
H 1.6667 -0.2524 -1.5842
C 1.0064 0.9069 0.1062
H 0.8041 2.5030 2.3486
H -1.4011 -1.4046 0.2994
C -1.4455 0.6412 0.4754
C 0.9762 -0.3629 -0.7433
H 0.2190 -1.8928 -2.9161
H -2.2422 0.5945 1.2185
S 0.6294 -3.0406 -0.8331
Cl -1.8717 -2.7314 -2.3857
C 1.3743 -1.6210 0.0355
C -0.3163 -1.9830 -1.9758
C -0.4288 -0.6198 -1.3066
N -1.4711 -0.5906 -0.3010
H 0.0736 0.1662 1.8955
SMILES: C[C@H]1CN[C@H]2[C@H](CS[C@H]2Cl)C1

25
C8H14ClNS
H -3.3400 0.7480 -1.4911
C -1.4977 -0.0311 -0.6506
H -0.9666 1.3486 -2.2184
N 0.7731 0.6138 -1.3438
C 0.5174 -0.8781 0.5652
C -2.9344 0.4509 -0.5241
H 1.3414 1.3419 -1.7597
H 0.9933 -0.4989 2.6463
C -0.6119 1.0682 -1.2266
H -0.6977 1.9555 -0.5782
H -2.9927 1.3120 0.1438
H -1.4592 -0.8776 -1.3421
S 3.0255 -1.0888 1.4644
C 1.2426 -1.2108 1.8602
Cl 3.8698 1.1674 -0.3121
H -1.5374 -1.3290 1.0826
H -1.0393 0.3254 1.4224
H 1.2563 1.1218 0.6661
C 2.7374 -0.1976 -0.0922
C -0.9470 -0.4937 0.6999
H 0.6060 -1.7258 -0.1212
H -3.5740 -0.3314 -0.1160
H 2.9007 -0.8472 -0.9468
H 1.0337 -2.2182 2.2119
C 1.3007 0.2748 -0.0401
SMILES: C[C@H]1CN[C@H]2[C@@H](CS[C@@H]2Cl)C1

25
C8H14ClNS
H 0.9631 0.5083 -1.6155
C -1.5191 -0.3162 -1.9245
H 1.7379 1.7044 0.3327
C 0.8228 -1.5955 -1.8526
H 0.9149 -2.4937 -1.2464
N 1.6168 -0.3485 0.1403
Cl 2.2810 -1.5712 -2.8769
H -1.4366 0.6138 -2.4869
C 1.4144 0.8579 0.9439
H -1.4701 0.2778 2.8078
H 2.0803 0.8094 1.8059
H -0.0777 2.0973 1.8308
H -2.5704 -0.5676 -1.8038
H -2.0157 1.1336 0.5240
S -0.7029 -1.6722 -2.8392
C -0.7678 -0.2291 -0.6091
H 0.2019 0.2037 3.3654
H 1.4567 -1.1727 0.7085
C -0.0315 1.0916 1.4040
H -0.3762 -0.9300 2.1506
C -0.9777 1.0464 0.1953
H -1.0363 -1.1014 -0.0040
C 0.7065 -0.3527 -0.9867
C -0.4417 0.1038 2.4913
H -0.7726 1.9027 -0.4551
SMILES: C[C@H]1CN[C@@H]2[C@H](CS[C@H]2Cl)C1